Proton affinities of NS(=O)(=O)C1CCCC(O)(COC(F)F)N1 (calculated, isolated molecules, 298.15 K, ±0.03 eV)

| ion formed | atom | proton affinity (eV) |
| --- | --- | --- |
| NS(=O)(=O)C1CCCC(O)(COC(F)F)[NH2+]1 | N | 9.462 |
| NS(=O)(=[OH+])C1CCCC(O)(COC(F)F)N1 | O | 8.732 |